# Conformers (calculated, isolated molecules, atoms numbered as in the SMILES, hydrogens last, machine-learned potential, ±0.1 kcal/mol)

## C[S@@](=O)[C@@](N)(O)Cc1ccc(N)cc1

conformer,shape,energy above the lowest (kcal/mol)
1,C1-S2-C4-N5 176°; S2-C4-N5-H18 59°; S2-C4-O6-H20 -43°; S2-C4-C7-C8 168°; C4-C7-C8-C9 80°; hydrogen bond O6-H···O3 2.11 Å,0.00
2,C1-S2-C4-N5 176°; S2-C4-N5-H18 55°; S2-C4-O6-H20 -41°; S2-C4-C7-C8 41°; C4-C7-C8-C9 51°; hydrogen bond O6-H···O3 2.05 Å,0.88
3,C1-S2-C4-N5 -68°; S2-C4-N5-H18 -151°; S2-C4-O6-H20 -96°; S2-C4-C7-C8 169°; C4-C7-C8-C9 79°; hydrogen bond N5-H···O3 2.16 Å,1.27
4,C1-S2-C4-N5 79°; S2-C4-N5-H18 69°; S2-C4-O6-H20 45°; S2-C4-C7-C8 -177°; C4-C7-C8-C9 81°; hydrogen bond O6-H···O3 2.17 Å,1.29
5,C1-S2-C4-N5 -144°; S2-C4-N5-H18 -87°; S2-C4-O6-H20 -122°; S2-C4-C7-C8 -59°; C4-C7-C8-C9 102°; hydrogen bond N5-H···O3 2.09 Å,2.12

## O=C(Cc1nnn[nH]1)NC1CCCC1

conformer,shape,energy above the lowest (kcal/mol)
1,O1-C2-C3-C4 39°; C2-C3-C4-N5 151°; O1-C2-N9-C10 0°; C2-N9-C10-C11 161°; hydrogen bond N8-H···O1 2.13 Å,0.00
2,O1-C2-C3-C4 41°; C2-C3-C4-N5 148°; O1-C2-N9-C10 1°; C2-N9-C10-C11 85°; hydrogen bond N8-H···O1 2.14 Å,0.07
3,O1-C2-C3-C4 -40°; C2-C3-C4-N5 -148°; O1-C2-N9-C10 -1°; C2-N9-C10-C11 -171°; hydrogen bond N8-H···O1 2.15 Å,0.09
4,O1-C2-C3-C4 37°; C2-C3-C4-N5 152°; O1-C2-N9-C10 1°; C2-N9-C10-C11 -78°; hydrogen bond N8-H···O1 2.12 Å,0.09
5,O1-C2-C3-C4 37°; C2-C3-C4-N5 152°; O1-C2-N9-C10 0°; C2-N9-C10-C11 160°; hydrogen bond N8-H···O1 2.12 Å,0.12

## CSC/C=C/c1cccc(-c2ccccc2)c1

conformer,shape,energy above the lowest (kcal/mol)
1,C1-S2-C3-C4 -67°; S2-C3-C4-C5 112°; C4-C5-C6-C7 -177°; C9-C10-C11-C12 39°,0.00
2,C1-S2-C3-C4 -65°; S2-C3-C4-C5 110°; C4-C5-C6-C7 -176°; C9-C10-C11-C12 141°,0.03
3,C1-S2-C3-C4 -66°; S2-C3-C4-C5 112°; C4-C5-C6-C7 -161°; C9-C10-C11-C12 39°,0.05
4,C1-S2-C3-C4 -66°; S2-C3-C4-C5 113°; C4-C5-C6-C7 13°; C9-C10-C11-C12 -40°,0.05
5,C1-S2-C3-C4 -66°; S2-C3-C4-C5 112°; C4-C5-C6-C7 -13°; C9-C10-C11-C12 38°,0.09

## CSC/C=C\c1cccc(-c2ccccc2)c1

conformer,shape,energy above the lowest (kcal/mol)
1,C1-S2-C3-C4 176°; S2-C3-C4-C5 104°; C4-C5-C6-C7 138°; C9-C10-C11-C12 32°,0.00
2,C1-S2-C3-C4 68°; S2-C3-C4-C5 -111°; C4-C5-C6-C7 132°; C9-C10-C11-C12 -143°,0.03
3,C1-S2-C3-C4 -68°; S2-C3-C4-C5 110°; C4-C5-C6-C7 -130°; C9-C10-C11-C12 38°,0.12
4,C1-S2-C3-C4 -68°; S2-C3-C4-C5 108°; C4-C5-C6-C7 54°; C9-C10-C11-C12 37°,0.16
5,C1-S2-C3-C4 67°; S2-C3-C4-C5 -110°; C4-C5-C6-C7 -49°; C9-C10-C11-C12 39°,0.17